# Computed bonds broken and formed (gas phase, 298.15 K, bond dissociation enthalpies in kJ/mol, ±2 kJ/mol)

COC(=O)c1ccccc1O + CCl → COC(=O)c1ccccc1OC + Cl; broken O-H in COC(=O)c1ccccc1O 412.3, C-Cl in CCl 349.7; formed O-C in COC(=O)c1ccccc1OC 274.4, H-Cl in Cl 431.1; ΔH 762.0 - 705.5 = 56.5 kJ/mol

CC(=O)NC1CC(=O)N(C(=O)O)C1 + O → OO + CC(=O)NC1CC(=O)N(C=O)C1; broken O-C in CC(=O)NC1CC(=O)N(C(=O)O)C1 474.2, O-H in O 496.4; formed O-O in OO 209.5, C-H in CC(=O)NC1CC(=O)N(C=O)C1 405.9; ΔH 970.6 - 615.4 = 355.2 kJ/mol

CC(=O)Oc1ccc2cccc(Cl)c2c1 + BrBr → CC(=O)OBr + Clc1cccc2ccc(Br)cc12; broken O-C in CC(=O)Oc1ccc2cccc(Cl)c2c1 419.6, Br-Br in BrBr 192.5; formed O-Br in CC(=O)OBr 177.8, C-Br in Clc1cccc2ccc(Br)cc12 343.6; ΔH 612.1 - 521.4 = 90.7 kJ/mol

CS(=O)(=O)CC(=O)OCF + [H][H] → O=COCF + CS(C)(=O)=O; broken C-C in CS(=O)(=O)CC(=O)OCF 390.5, H-H in [H][H] 435.4; formed C-H in O=COCF 413.4, C-H in CS(C)(=O)=O 437.7; ΔH 825.9 - 851.1 = -25.2 kJ/mol

CC(=O)Nc1cccc(C(C)C)n1 + OO → CC(C)O + CC(=O)Nc1cccc(O)n1; broken C-C in CC(=O)Nc1cccc(C(C)C)n1 412.7, O-O in OO 209.5; formed C-O in CC(C)O 398.9, C-O in CC(=O)Nc1cccc(O)n1 480.6; ΔH 622.2 - 879.5 = -257.3 kJ/mol

C#CCCC(C)C(=O)OC + OO → C#CCCO + COC(=O)C(C)O; broken C-C in C#CCCC(C)C(=O)OC 349.9, O-O in OO 209.5; formed C-O in C#CCCO 401.7, C-O in COC(=O)C(C)O 374.5; ΔH 559.4 - 776.2 = -216.8 kJ/mol